Computed conformers of c1nnc2c(n1)CCCCC2 (isolated molecules, atoms numbered as in the SMILES, hydrogens last, from a machine-learned potential, ±0.4 kJ/mol)

conformer	shape	energy above the lowest (kJ/mol)
1	differs in other angles	0.0
2	differs in other angles	12.2
3	differs in other angles	14.0